Computed reaction energies (isolated molecules, 298.15 K, from a machine-learned potential, ±4 kJ/mol)

reaction,type,heat of reaction (kJ/mol),ΔG (kJ/mol)
C[Si](CBr)(CCCCc1ccccc1)C1(NO)CS1 + hydrogen peroxide (OO) = C[Si](CBr)(CCCCc1ccccc1)C1(NO)CS1=O + water (O),oxidation of the sulfur atom with hydrogen peroxide,-208.0,-205.5
C[Si](CBr)(CCCCc1ccccc1)C1(NO)CS1 + hydrogen chloride (Cl) = C[Si](CCl)(CCCCc1ccccc1)C1(NO)CS1 + hydrogen bromide (Br),exchange of bromine for chlorine,22.5,16.3
C[Si](CBr)(CCCCc1ccccc1)C1(NO)CS1 + chlorine (ClCl) = C[Si](CBr)(CCCCc1cccc(Cl)c1)C1(NO)CS1 + hydrogen chloride (Cl),chlorination of the aromatic ring,-123.9,-121.8
C[Si](CBr)(CCCCc1ccccc1)C1(NO)CS1 + nitric acid (O[N+](=O)[O-]) = C[Si](CBr)(CCCCc1ccc([N+](=O)[O-])cc1)C1(NO)CS1 + water (O),nitration of the aromatic ring with nitric acid,-131.7,-126.6